Geometry (calculated, isolated molecules, Å, at the energy minimum)

C[C@H]1CS[C@H](F)C[C@H]1CS[C@]12C[C@H](C(=O)O)S[C@H]1CCCN2, C15H24FNO2S3

46
C15H24FNO2S3
H 0.67 4.43 -0.75
S 0.48 -0.10 -1.67
H -2.81 3.02 -0.50
N -0.68 2.30 -1.96
H -0.21 2.33 -2.85
C -0.56 1.56 0.37
H 2.00 -3.20 1.15
C -2.77 1.96 -0.77
F -0.36 -2.48 3.31
S -0.51 -4.66 1.86
C 2.17 4.23 0.76
C -2.03 1.17 0.30
H 1.81 -0.25 0.32
H -2.08 0.11 0.06
H 2.63 5.77 1.72
S -0.33 3.23 1.08
H -1.93 -4.39 0.00
C 1.04 3.67 -0.06
H -0.17 -4.48 -1.75
C 0.46 -3.36 2.60
H 2.09 -1.57 -0.79
H 2.12 1.82 -0.18
O 3.19 3.66 1.04
C 0.14 1.60 -1.00
H -1.03 -2.30 -0.98
C 0.40 -1.88 0.52
H -3.80 1.60 -0.86
H -2.49 1.31 1.28
H 1.80 -1.78 2.16
O 1.90 5.49 1.16
H 1.07 -3.24 -1.88
H 1.11 -3.85 3.33
C 0.47 -3.81 -1.17
H -2.10 0.78 -2.43
C -1.34 -3.67 0.59
H -2.04 -3.00 1.08
H -2.53 2.44 -2.87
C 1.42 2.39 -0.79
C -2.06 1.82 -2.10
H 1.13 -4.43 -0.57
C 1.31 -0.98 -0.32
C -0.39 -2.89 -0.31
H 1.90 2.60 -1.75
H -0.33 -1.25 1.03
H -0.03 0.86 1.01
C 1.26 -2.55 1.60

Rotational constants (GHz): 0.370, 0.125, 0.115

C[C@H]1CS[C@H](F)C[C@H]1CS[C@]12C[C@@H](C(=O)O)S[C@H]1CCCN2, C15H24FNO2S3

46
C15H24FNO2S3
H 2.26 -3.09 0.49
C 1.09 -1.90 3.53
C -0.28 3.74 -1.79
S 1.98 2.19 -1.32
H 0.27 -1.71 0.16
H 1.73 -0.19 -1.22
H 0.32 4.63 -1.97
C -0.43 -4.23 0.96
F -0.23 -4.18 -0.42
S 1.07 -4.70 1.81
C -0.74 -0.43 1.53
H -1.68 4.71 -0.46
C -0.27 0.67 -1.44
H -2.19 4.69 -2.15
H -1.30 -2.98 2.44
C 0.41 2.89 -0.72
C -0.02 -1.73 1.22
H -3.49 3.05 -0.75
H 0.67 -0.95 3.87
N -1.86 1.98 -0.08
O 0.68 0.64 -4.14
H 0.64 3.50 0.16
S 0.26 1.07 1.26
H 2.94 -3.31 2.11
H 0.44 -2.70 3.87
H -1.89 -2.70 0.81
O 2.68 -0.12 -3.49
C 1.28 -1.91 2.02
H -0.67 -0.30 -1.17
H -2.58 2.25 -2.02
H 1.93 -1.07 1.76
H 2.05 -2.02 4.03
H -1.92 2.44 0.82
C 1.21 0.59 -1.79
H 2.78 -0.17 -4.45
C -0.45 1.68 -0.31
H -1.64 -0.32 0.93
C -1.70 4.10 -1.37
C -0.99 -2.89 1.40
C 2.01 -3.17 1.55
H -0.30 3.19 -2.73
H -1.14 -5.04 1.15
H -1.06 -0.41 2.58
C -2.48 2.83 -1.10
C 1.45 0.38 -3.26
H -0.81 1.01 -2.32

Rotational constants (GHz): 0.352, 0.138, 0.121